## Interaction energies of O/N=C/C(F)F and CC(=O)O, H···O, calculated (gas phase, molecules kept rigid in the shapes that they have in contact, zero with the same shapes far apart, ±0.1 kcal/mol)

distance (Å): interaction energy (kcal/mol)
- 1.42: -2.1
- 1.62: -8.4
- 1.82: -9.7
- 2.02: -9.0
- 2.22: -7.6
- 2.52: -5.4
- 2.82: -3.7
- 3.32: -1.9
- 3.82: -0.9
- 4.82: -0.3
- 5.82: -0.1
- 7.82: 0.0